**Calculated proton affinities of OC1CCCCCNC1 (gas phase, 298.15 K, machine-learned potential, ±0.5 kcal/mol)**

| ion formed | atom | proton affinity (kcal/mol) |
| --- | --- | --- |
| OC1CCCCC[NH2+]C1 | N | 234.2 |